Conformers of CC(=O)O[C@H](O)/C=C\c1ccc(C#N)cc1, calculated (gas phase, atoms numbered as in the SMILES, hydrogens last, machine-learned potential, ±0.1 kcal/mol)

| conformer | shape | ΔE (kcal/mol) |
| --- | --- | --- |
| 1 | C1-C2-O4-C5 -177°; C2-O4-C5-O6 -66°; O4-C5-O6-H21 68°; O4-C5-C7-C8 -140°; C7-C8-C9-C10 143°; hydrogen bond O6-H···O3 2.11 Å | 0.00 |
| 2 | C1-C2-O4-C5 -180°; C2-O4-C5-O6 56°; O4-C5-O6-H21 -69°; O4-C5-C7-C8 -140°; C7-C8-C9-C10 145°; hydrogen bond O6-H···O3 2.07 Å | 1.41 |
| 3 | C1-C2-O4-C5 179°; C2-O4-C5-O6 -64°; O4-C5-O6-H21 72°; O4-C5-C7-C8 37°; C7-C8-C9-C10 41°; hydrogen bond O6-H···O3 2.13 Å | 1.88 |
| 4 | C1-C2-O4-C5 174°; C2-O4-C5-O6 62°; O4-C5-O6-H21 -67°; O4-C5-C7-C8 -28°; C7-C8-C9-C10 -46°; hydrogen bond O6-H···O3 2.09 Å | 2.91 |
| 5 | C1-C2-O4-C5 179°; C2-O4-C5-O6 -159°; O4-C5-O6-H21 63°; O4-C5-C7-C8 -124°; C7-C8-C9-C10 134° | 3.90 |